## Calculated isomers of C11H15N (gas phase, 298.15 K, from a machine-learned potential, ±0.02 eV)

| isomer | ΔH relative to the lowest isomer listed (eV) |
| --- | --- |
| c1ccc(NCC2CCC2)cc1 | 1.090 |
| CNc1ccc2c(c1)CCCC2 | 0.000 |